Distorted molecules: computed positions (Å) and forces (kcal/mol/Å, ±0.2); atoms in the order of the SMILES, hydrogens last

C#C[C@@H](O)[C@H](O)CC(=O)OC

Energy above the relaxed shape: 19.3 kcal/mol

atom  x (Å)   y (Å)   z (Å)   Fx (kcal/mol/Å)  Fy (kcal/mol/Å)  Fz (kcal/mol/Å)
C1    -2.381  -1.400  2.510   28.8             -1.5             -124.5
C2    -2.120  -1.417  1.286   -30.2            4.9              122.5
C3    -1.894  -1.349  -0.114  -30.6            -35.1            -46.3
O4    -3.194  -1.253  -0.814  42.5             10.8             -20.5
C5    -1.016  -0.237  -0.529  44.7             37.6             32.1
O6    -0.891  -0.286  -1.910  12.6             30.0             -23.3
C7    0.423   -0.373  0.130   -56.6            20.9             5.3
C8    1.283   0.741   -0.246  23.4             71.1             -46.2
O9    1.055   1.539   -1.191  13.0             -43.9            49.0
O10   2.389   0.864   0.534   -21.9            -1.5             -29.2
C11   3.298   1.920   0.107   -32.7            0.5              122.9
H12   -2.506  -1.428  3.533   -6.1             -1.0             31.9
H13   -1.407  -2.290  -0.452  -5.3             7.5              3.8
H14   -2.906  -1.004  -1.745  -14.1            -9.9             35.8
H15   -1.435  0.733   -0.152  2.8              -15.2            -11.5
H16   -0.343  0.516   -2.154  -18.1            -28.3            8.2
H17   0.342   -0.369  1.206   -0.1             -6.2             8.7
H18   0.869   -1.256  -0.202  16.5             -37.0            -9.5
H19   4.068   1.815   0.882   -1.3             9.5              -8.7
H20   2.794   2.869   0.196   -0.2             5.4              -3.8
H21   3.687   1.760   -0.784  33.0             -18.7            -96.8

COOC(=O)Cc1ccco1

Energy above the relaxed shape: 35.5 kcal/mol

atom  x (Å)   y (Å)   z (Å)   Fx (kcal/mol/Å)  Fy (kcal/mol/Å)  Fz (kcal/mol/Å)
C1    -0.216  3.238   1.571   125.3            -66.5            -82.0
O2    0.691   2.319   2.291   13.5             61.6             -4.1
O3    0.244   1.035   2.132   -30.3            -36.9            -0.2
C4    0.726   0.437   1.017   6.6              -18.1            0.6
O5    1.464   0.939   0.234   5.1              11.6             -10.4
C6    0.272   -1.009  0.971   33.8             -31.6            -52.5
C7    0.003   -1.445  -0.546  -64.3            96.1             178.6
C8    0.526   -2.271  -1.339  140.9            -103.3           -58.3
C9    -0.147  -2.175  -2.563  -66.3            23.0             -0.6
C10   -1.237  -1.370  -2.324  60.1             -12.8            58.3
O11   -1.148  -0.908  -0.985  -3.3             -1.3             -53.4
H12   0.170   4.173   1.701   22.5             55.7             20.0
H13   -0.103  3.032   0.464   -12.1            -0.4             28.2
H14   -1.092  3.087   1.943   -127.8           -14.1            44.2
H15   1.137   -1.657  1.307   -21.1            19.5             -2.9
H16   -0.575  -1.191  1.601   -11.1            -2.9             4.2
H17   1.516   -2.835  -1.135  -46.0            23.9             -10.5
H18   -0.036  -2.679  -3.465  13.4             -18.4            -27.8
H19   -1.998  -0.937  -2.849  -38.9            15.1             -31.3

C/N=C(\CCOC)OC(F)(F)F

Energy above the relaxed shape: 34.8 kcal/mol

atom  x (Å)   y (Å)   z (Å)   Fx (kcal/mol/Å)  Fy (kcal/mol/Å)  Fz (kcal/mol/Å)
C1    0.189   2.452   -0.389  -57.3            -51.5            43.3
N2    0.879   1.278   -0.913  -14.0            12.5             -4.0
C3    0.256   0.201   -1.144  -21.1            67.0             45.7
C4    -1.141  -0.208  -0.834  -3.3             10.0             42.5
C5    -1.183  -1.001  0.527   -63.3            19.0             -19.1
O6    -0.946  -0.134  1.576   39.7             71.5             -59.6
C7    -0.796  -0.696  2.770   -55.3            -83.8            34.6
O8    0.943   -0.859  -1.517  16.5             -45.0            -23.4
C9    2.252   -0.727  -1.747  2.0              -71.7            -141.8
F10   2.996   -0.541  -0.820  71.5             39.6             144.6
F11   2.674   -1.972  -2.234  -27.2            10.5             -0.6
F12   2.614   0.112   -2.719  -24.3            10.1             -8.4
H13   0.393   3.306   -0.933  11.7             35.3             -29.8
H14   0.498   2.619   0.641   9.8              -0.9             -1.2
H15   -0.965  2.345   -0.245  42.2             1.9              -15.4
H16   -1.417  -0.874  -1.596  -16.7            -22.4            -23.8
H17   -1.856  0.632   -0.785  12.8             -10.1            -1.3
H18   -2.273  -1.316  0.696   30.4             -8.0             -14.2
H19   -0.518  -1.845  0.486   8.6              -10.6            4.4
H20   -1.831  -1.133  2.959   20.4             6.0              21.2
H21   -0.499  -0.061  3.571   4.7              18.0             3.1
H22   -0.175  -1.594  2.730   12.4             2.6              3.1

C=CC(=C)/C=C\CC(=O)O

Energy above the relaxed shape: 26.4 kcal/mol

atom  x (Å)   y (Å)   z (Å)   Fx (kcal/mol/Å)  Fy (kcal/mol/Å)  Fz (kcal/mol/Å)
C1    0.129   1.213   3.133   -0.2             0.1              -1.0
C2    0.853   0.296   2.481   0.0              0.3              0.8
C3    0.834   0.078   1.033   0.1              0.0              -0.3
C4    1.516   -0.952  0.501   0.0              0.5              0.4
C5    0.092   1.042   0.200   -0.3             -1.1             -0.4
C6    -0.779  0.760   -0.776  -0.1             0.5              0.5
C7    -1.205  -0.616  -1.207  -1.5             2.1              1.0
C8    -0.567  -0.964  -2.526  4.1              -0.8             -17.5
O9    0.388   -1.679  -2.681  2.7              -2.3             3.3
O10   -1.182  -0.342  -3.554  57.5             -26.5            -98.9
H11   -0.552  1.874   2.614   0.2              -0.2             0.2
H12   0.197   1.314   4.206   0.0              -0.1             0.3
H13   1.510   -0.357  3.044   0.1              -0.1             -0.1
H14   2.064   -1.628  1.145   -0.1             -0.1             0.0
H15   1.550   -1.132  -0.563  -0.1             -0.2             -0.3
H16   0.261   2.088   0.428   0.1              0.5              0.1
H17   -1.234  1.584   -1.312  0.1              -0.1             -0.1
H18   -2.286  -0.636  -1.335  -0.4             -0.1             0.4
H19   -0.902  -1.364  -0.479  0.1              -0.2             -0.8
H20   -0.539  -0.651  -4.588  -62.3            27.9             112.2